## Conformers of C[C@H](C/C=N/O)[C@]1(C)CCOC[C@H]1/C=N\O, computed (gas phase, atoms numbered as in the SMILES, hydrogens last, ±0.4 kJ/mol)

conformer: shape, relative energy (kJ/mol)
1: C1-C2-C3-C4 74°; C2-C3-C4-N5 -113°; C4-N5-O6-H24 179°; C1-C2-C7-C8 76°; C12-C13-C14-N15 -136°; C2 on C7 axial; C8 on C7 equatorial; C14 on C13 axial, 0.0
2: C1-C2-C3-C4 77°; C2-C3-C4-N5 9°; C4-N5-O6-H24 179°; C1-C2-C7-C8 75°; C12-C13-C14-N15 -137°; C2 on C7 axial; C8 on C7 equatorial; C14 on C13 axial, 1.5
3: C1-C2-C3-C4 -69°; C2-C3-C4-N5 -124°; C4-N5-O6-H24 -179°; C1-C2-C7-C8 45°; C12-C13-C14-N15 -141°; C2 on C7 axial; C8 on C7 equatorial; C14 on C13 axial, 8.1
4: C1-C2-C3-C4 -41°; C2-C3-C4-N5 110°; C4-N5-O6-H24 -180°; C1-C2-C7-C8 77°; C12-C13-C14-N15 -136°; C2 on C7 axial; C8 on C7 equatorial; C14 on C13 axial, 8.4